## Conformers of Cl[C@@H]1CO[C@@H]2[C@@H]3CCCC[C@@H]3CCN[C@H]2C1, calculated (isolated molecules, atoms numbered as in the SMILES, hydrogens last, ±0.1 kcal/mol)

| conformer | shape | energy above the lowest (kcal/mol) |
| --- | --- | --- |
| 1 | Cl1 on C2 axial; C6 on C5 equatorial; N14 on C15 equatorial; C5 on C6 equatorial; C12 on C11 axial | 0.00 |
| 2 | Cl1 on C2 axial; C6 on C5 equatorial; N14 on C15 equatorial; C5 on C6 axial; C12 on C11 equatorial | 4.06 |
| 3 | differs in other angles | 5.26 |
| 4 | differs in other angles | 8.20 |